Relaxed molecules: computed positions (Å); atoms in the order of the SMILES, hydrogens last

**CC1(C2CC2)OCCO1**

atom x y z
C1 0.098 1.368 -1.475
C2 0.229 0.349 -0.363
C3 -0.061 0.945 0.989
C4 -0.650 0.104 2.079
C5 -1.485 1.160 1.406
O6 -0.650 -0.738 -0.649
C7 0.114 -1.935 -0.628
C8 1.495 -1.442 -0.999
O9 1.544 -0.193 -0.332
H10 0.376 0.916 -2.426
H11 0.750 2.216 -1.279
H12 -0.932 1.717 -1.538
H13 0.659 1.696 1.285
H14 -0.314 0.281 3.088
H15 -0.887 -0.922 1.840
H16 -2.249 0.811 0.727
H17 -1.724 2.056 1.958
H18 0.113 -2.380 0.370
H19 -0.321 -2.629 -1.343
H20 1.592 -1.317 -2.081
H21 2.305 -2.062 -0.625

**COCC/N=C/c1ccc(N)cc1**

atom x y z
C1 2.298 3.207 1.653
O2 1.317 2.240 1.933
C3 1.844 1.162 2.672
C4 0.768 0.107 2.804
N5 0.533 -0.527 1.524
C6 -0.554 -0.234 0.931
C7 -0.905 -0.761 -0.388
C8 -0.064 -1.640 -1.076
C9 -0.411 -2.119 -2.325
C10 -1.614 -1.729 -2.929
N11 -1.985 -2.256 -4.164
C12 -2.457 -0.852 -2.246
C13 -2.101 -0.378 -0.991
H14 3.113 2.781 1.059
H15 1.822 4.002 1.088
H16 2.720 3.625 2.573
H17 2.160 1.504 3.665
H18 2.714 0.739 2.157
H19 1.115 -0.652 3.507
H20 -0.136 0.574 3.212
H21 -1.286 0.443 1.388
H22 0.866 -1.937 -0.611
H23 0.246 -2.803 -2.846
H24 -1.217 -2.570 -4.733
H25 -2.630 -1.688 -4.687
H26 -3.392 -0.546 -2.699
H27 -2.763 0.305 -0.473

**O/C=C\c1ccco1**

atom x y z
O1 -0.636 0.084 2.654
C2 -0.156 -1.060 2.124
C3 0.202 -1.272 0.846
C4 0.145 -0.305 -0.221
C5 0.457 -0.370 -1.545
C6 0.189 0.922 -2.095
C7 -0.265 1.686 -1.076
O8 -0.302 0.958 0.080
H9 -0.684 0.750 1.958
H10 -0.078 -1.846 2.860
H11 0.568 -2.252 0.587
H12 0.829 -1.238 -2.060
H13 0.317 1.238 -3.115
H14 -0.590 2.706 -0.998